# Calculated enthalpies of isomers of C8H15N (isolated molecules, 298.15 K, ±0.8 kJ/mol)

{"isomer": "C/C=C\\[C@@H]1C[C@H](CN)C1", "enthalpy_above_the_lowest_of_these_kj_per_mol": 5.3}
{"isomer": "C/C=C/[C@@H]1C[C@@H](CN)C1", "enthalpy_above_the_lowest_of_these_kj_per_mol": 2.0}
{"isomer": "C/C=C/[C@@H]1C[C@H](CN)C1", "enthalpy_above_the_lowest_of_these_kj_per_mol": 0.0}
{"isomer": "C/C=C\\[C@@H]1C[C@@H](CN)C1", "enthalpy_above_the_lowest_of_these_kj_per_mol": 7.4}